Calculated enthalpies of isomers (gas phase, 298.15 K)

**C15H17NOS2 (±3 kJ/mol)**

isomer: relative enthalpy (kJ/mol)
C=C(Sc1nccs1)c1ccc(C(C)(C)C)cc1O: 0
CCOc1cccc(CSc2ccncc2)c1SC: 23
CS[C@@]12CSC[C@H](C#Cc3ccccc3)[C@@H]1OCN2: 154
C(#C[C@@H]1SC[C@@H]2OCCCC[C@H]2S1)c1ccccn1: 180

**C10H15NO3 (±3 kJ/mol)**

COC(=O)[C@@H]1CCC[C@](C#N)(OC)C1: 0
COC(=O)[C@@]1(C(=O)C2CCCC2)CN1: 68
CC(C)(C)Oc1coc2c1CNCO2: 114
O=C[C@@H]1COC[C@@H]2CCC[C@@]21/C=N/O: 185

**C10H9F3O3 (±3 kJ/mol)**

O=C(O)[C@@H](Cc1ccccc1)OC(F)(F)F: 0
O=C(OCc1ccccc1)OCC(F)(F)F: 29
CC(=O)Oc1cccc(COC(F)(F)F)c1: 30
COC(=O)c1c(C)cccc1OC(F)(F)F: 40
COc1cccc(C(=O)OCC(F)(F)F)c1: 59
O=C(CO)[C@@H](O)c1ccc(C(F)(F)F)cc1: 72
COC(=O)COc1cccc(C(F)(F)F)c1: 76
COC(=O)c1c(OC)cccc1C(F)(F)F: 92
COc1ccc(C(=O)COC(F)(F)F)cc1: 109
C=C(CO/C=C\c1ccco1)OC(F)(F)F: 263
COOC(=O)Cc1ccc(C(F)(F)F)cc1: 282
C#Cc1occc1C[C@@H](OCO)C(F)(F)F: 305

**C13H21BO6S (±1.3 kJ/mol)**

O=C(O)[C@@H]1CC[C@](CC(=O)[C@H]2CCCCS2)(B(O)O)OC1: 0
O=C(O)[C@@H]1CC[C@@](CC(=O)[C@H]2CCCCS2)(B(O)O)OC1: 14
O=C(O)[C@@H]1CC[C@@](CC(=O)[C@@H]2CCCCS2)(B(O)O)OC1: 33

**C12H23NO3Si (±1.1 kJ/mol)**

CCC[Si@@](C)(CC=O)[C@@H]1CN[C@@H]2O[C@@H](O)C[C@@H]21: 0
CCC[Si@@](C)(CC=O)[C@@H]1CN[C@H]2O[C@@H](O)C[C@@H]12: 0
CCC[Si@@](C)(CC=O)[C@@H]1CN[C@@H]2O[C@H](O)C[C@@H]21: 5
CCC[Si@@](C)(CC=O)[C@@H]1CN[C@@H]2O[C@@H](O)C[C@H]21: 66

**C12H20N4S (±1.1 kJ/mol)**

c1snnc1CN[C@@]12CCCC[C@H]1CNCC2: 0
c1snnc1CN[C@@]12CCCC[C@@H]1CNCC2: 10